## Deprotonation enthalpies of CC(=O)C1CC1C=COC(F)(F)F (computed, isolated molecules, 298.15 K, ±0.6 kcal/mol)

| ion formed | atom | deprotonation enthalpy (kcal/mol) |
| --- | --- | --- |
| [CH2-]C(=O)C1CC1C=COC(F)(F)F | C | 359.3 |
| CC(=O)[C-]1CC1C=COC(F)(F)F | C | 371.1 |